Torsional profiles (calculated, isolated molecules, the rest relaxed at each angle, atoms numbered as in the SMILES, hydrogens last, ±0.1 kcal/mol)

**C#CNC(N)=O**

C2-N3-C4-N5 angle (degrees),energy (kcal/mol)
-165,4.5
-150,5.6
-135,7.6
-120,9.7
-105,11.1
-90,9.1
-75,6.7
-60,4.2
-45,2.2
-30,0.8
-15,0.1
0,0.0
15,0.1
30,0.8
45,2.2
60,4.2
75,6.7
90,9.1
105,11.1
120,9.7
135,7.6
150,5.6
165,4.5
180,4.2

**C=CCc1ccc(Cl)o1**

C1-C2-C3-C4 angle (degrees),energy (kcal/mol)
-165,1.5
-150,0.8
-135,0.2
-120,0.0
-105,0.2
-90,0.8
-75,1.6
-60,2.0
-45,1.5
-30,0.8
-15,0.1
0,0.0
15,0.1
30,0.8
45,1.5
60,2.0
75,1.6
90,0.8
105,0.2
120,0.0
135,0.2
150,0.8
165,1.5
180,1.9

**CC#CCC(=O)S**

C3-C4-C5-O6 angle (degrees),energy (kcal/mol)
-165,0.0
-150,0.2
-135,0.6
-120,1.0
-105,1.3
-90,1.5
-75,1.7
-60,1.9
-45,1.8
-30,1.6
-15,1.5
0,1.4
15,1.5
30,1.6
45,1.8
60,1.9
75,1.7
90,1.5
105,1.3
120,1.0
135,0.6
150,0.2
165,0.0
180,0.0

**C[S@@](=O)[N@@]1C[C@@H]1S(C)(=O)=O**

C5-C6-S7-C8 angle (degrees),energy (kcal/mol)
-165,1.7
-150,0.7
-135,0.3
-120,0.5
-105,1.3
-90,2.1
-75,2.1
-60,1.4
-45,0.7
-30,0.3
-15,0.6
0,1.7
15,3.0
30,3.8
45,3.4
60,2.2
75,1.0
90,0.1
105,0.0
120,0.7
135,2.2
150,3.6
165,3.8
180,2.9